Conformers of CN(CC=O)C(=O)CBr (calculated, isolated molecules, atoms numbered as in the SMILES, hydrogens last, from a machine-learned potential, ±0.4 kJ/mol)

conformer,shape,energy above the lowest (kJ/mol)
1,C1-N2-C3-C4 77°; N2-C3-C4-O5 -2°; C1-N2-C6-O7 -168°; N2-C6-C8-Br9 73°,0.00
2,C1-N2-C3-C4 -77°; N2-C3-C4-O5 4°; C1-N2-C6-O7 168°; N2-C6-C8-Br9 79°,3.14
3,C1-N2-C3-C4 84°; N2-C3-C4-O5 10°; C1-N2-C6-O7 7°; N2-C6-C8-Br9 -72°,4.00
4,C1-N2-C3-C4 -81°; N2-C3-C4-O5 150°; C1-N2-C6-O7 171°; N2-C6-C8-Br9 78°,5.67
5,C1-N2-C3-C4 91°; N2-C3-C4-O5 -144°; C1-N2-C6-O7 -178°; N2-C6-C8-Br9 71°,6.41